## Computed conformers (isolated molecules, atoms numbered as in the SMILES, hydrogens last, ±0.1 kcal/mol)

### CP(C)C[C@H](CO)C1CCC1

conformer,shape,relative energy (kcal/mol)
1,C1-P2-C4-C5 -180°; P2-C4-C5-C6 -70°; C4-C5-C6-O7 -63°; C5-C6-O7-H23 176°; C4-C5-C8-C9 -67°,0.00
2,C1-P2-C4-C5 -174°; P2-C4-C5-C6 -71°; C4-C5-C6-O7 172°; C5-C6-O7-H23 -174°; C4-C5-C8-C9 -62°,0.94
3,C1-P2-C4-C5 95°; P2-C4-C5-C6 -56°; C4-C5-C6-O7 79°; C5-C6-O7-H23 -28°; C4-C5-C8-C9 -167°,1.15
4,C1-P2-C4-C5 78°; P2-C4-C5-C6 -157°; C4-C5-C6-O7 -62°; C5-C6-O7-H23 64°; C4-C5-C8-C9 -71°,1.48
5,C1-P2-C4-C5 162°; P2-C4-C5-C6 53°; C4-C5-C6-O7 -79°; C5-C6-O7-H23 38°; C4-C5-C8-C9 -66°,1.49

### CP(C)CC(CO)CO

conformer,shape,relative energy (kcal/mol)
1,C1-P2-C4-C5 -180°; P2-C4-C5-C6 -164°; C4-C5-C6-O7 -52°; C5-C6-O7-H21 -50°; C4-C5-C8-O9 66°; hydrogen bond O7-H···O9 2.01 Å,0.00
2,C1-P2-C4-C5 170°; P2-C4-C5-C6 166°; C4-C5-C6-O7 172°; C5-C6-O7-H21 84°; C4-C5-C8-O9 54°,0.64
3,C1-P2-C4-C5 -96°; P2-C4-C5-C6 59°; C4-C5-C6-O7 62°; C5-C6-O7-H21 176°; C4-C5-C8-O9 -56°; hydrogen bond O9-H···O7 2.01 Å,0.66
4,C1-P2-C4-C5 -90°; P2-C4-C5-C6 -64°; C4-C5-C6-O7 -175°; C5-C6-O7-H21 -171°; C4-C5-C8-O9 163°; hydrogen bond O9-H···O7 1.97 Å,1.10
5,C1-P2-C4-C5 -96°; P2-C4-C5-C6 -178°; C4-C5-C6-O7 163°; C5-C6-O7-H21 51°; C4-C5-C8-O9 176°; hydrogen bond O7-H···O9 1.97 Å,1.10

### CP(C)C[C@H](CO)c1ccncc1

conformer,shape,relative energy (kcal/mol)
1,C1-P2-C4-C5 -173°; P2-C4-C5-C6 -58°; C4-C5-C6-O7 75°; C5-C6-O7-H25 -71°; C4-C5-C8-C9 -121°,0.00
2,C1-P2-C4-C5 -87°; P2-C4-C5-C6 -169°; C4-C5-C6-O7 177°; C5-C6-O7-H25 62°; C4-C5-C8-C9 63°,0.04
3,C1-P2-C4-C5 175°; P2-C4-C5-C6 -173°; C4-C5-C6-O7 176°; C5-C6-O7-H25 61°; C4-C5-C8-C9 58°,0.59
4,C1-P2-C4-C5 -161°; P2-C4-C5-C6 -61°; C4-C5-C6-O7 -58°; C5-C6-O7-H25 -68°; C4-C5-C8-C9 -145°,0.93
5,C1-P2-C4-C5 -84°; P2-C4-C5-C6 -163°; C4-C5-C6-O7 -62°; C5-C6-O7-H25 -74°; C4-C5-C8-C9 -132°,0.98

### CS(=O)(=O)[C@H](CO)CBr

conformer,shape,relative energy (kcal/mol)
1,C1-S2-C5-C6 -74°; S2-C5-C6-O7 -71°; C5-C6-O7-H16 60°; S2-C5-C8-Br9 -169°; hydrogen bond O7-H···O4 2.02 Å,0.00
2,C1-S2-C5-C6 -159°; S2-C5-C6-O7 76°; C5-C6-O7-H16 -64°; S2-C5-C8-Br9 -167°; hydrogen bond O7-H···O4 2.05 Å,0.42
3,C1-S2-C5-C6 174°; S2-C5-C6-O7 -78°; C5-C6-O7-H16 63°; S2-C5-C8-Br9 -90°; hydrogen bond O7-H···O3 2.10 Å,0.69
4,C1-S2-C5-C6 71°; S2-C5-C6-O7 -74°; C5-C6-O7-H16 -172°; S2-C5-C8-Br9 -165°,0.84
5,C1-S2-C5-C6 68°; S2-C5-C6-O7 72°; C5-C6-O7-H16 -55°; S2-C5-C8-Br9 84°; hydrogen bond O7-H···O4 2.02 Å,1.13

### CS(=O)(=O)[C@H](CO)CC(=O)O

conformer,shape,relative energy (kcal/mol)
1,C1-S2-C5-C6 71°; S2-C5-C6-O7 -75°; C5-C6-O7-H18 -177°; S2-C5-C8-C9 -160°; C5-C8-C9-O10 6°,0.00
2,C1-S2-C5-C6 173°; S2-C5-C6-O7 -78°; C5-C6-O7-H18 63°; S2-C5-C8-C9 -84°; C5-C8-C9-O10 130°; hydrogen bond O7-H···O3 2.11 Å,0.63
3,C1-S2-C5-C6 -73°; S2-C5-C6-O7 -72°; C5-C6-O7-H18 59°; S2-C5-C8-C9 -172°; C5-C8-C9-O10 -149°; hydrogen bond O7-H···O3 2.03 Å,0.69
4,C1-S2-C5-C6 -62°; S2-C5-C6-O7 -167°; C5-C6-O7-H18 -50°; S2-C5-C8-C9 -155°; C5-C8-C9-O10 8°; hydrogen bond O7-H···O10 2.21 Å,0.86
5,C1-S2-C5-C6 -55°; S2-C5-C6-O7 -167°; C5-C6-O7-H18 83°; S2-C5-C8-C9 76°; C5-C8-C9-O10 58°; hydrogen bond O7-H···O10 2.02 Å,0.90

### CS(=O)(=O)[C@H](CO)COc1ccccc1

conformer,shape,relative energy (kcal/mol)
1,C1-S2-C5-C6 -161°; S2-C5-C6-O7 77°; C5-C6-O7-H22 -62°; S2-C5-C8-O9 -65°; C5-C8-O9-C10 -74°; hydrogen bond O7-H···O4 2.02 Å,0.00
2,C1-S2-C5-C6 -73°; S2-C5-C6-O7 -69°; C5-C6-O7-H22 58°; S2-C5-C8-O9 -172°; C5-C8-O9-C10 -178°; hydrogen bond O7-H···O3 2.01 Å,0.95
3,C1-S2-C5-C6 58°; S2-C5-C6-O7 -69°; C5-C6-O7-H22 -47°; S2-C5-C8-O9 74°; C5-C8-O9-C10 -143°,1.52
4,C1-S2-C5-C6 -76°; S2-C5-C6-O7 69°; C5-C6-O7-H22 -179°; S2-C5-C8-O9 -173°; C5-C8-O9-C10 180°,2.01
5,C1-S2-C5-C6 -166°; S2-C5-C6-O7 175°; C5-C6-O7-H22 -173°; S2-C5-C8-O9 -72°; C5-C8-O9-C10 180°,2.11